Bond lengths and angles (calculated, gas phase, atoms numbered as in the SMILES, hydrogens last):

CP(C)/C=C/c1ccccc1

bond: length (Å)
C1-P2: 1.840
P2-C3: 1.840
P2-C4: 1.812
C4=C5: 1.341
C5-C6: 1.468
C6:C7: 1.399
C7:C8: 1.387
C8:C9: 1.393
C9:C10: 1.389
C10:C11: 1.390
C11:C6: 1.397

angle: value (degrees)
C1-P2-C3: 98.3
C1-P2-C4: 99.1
C3-P2-C4: 99.1
P2-C4-C5: 121.4
C4-C5-C6: 126.9
C5-C6-C7: 122.9
C5-C6-C11: 118.7
C7-C6-C11: 118.4
C6-C7-C8: 120.7
C7-C8-C9: 120.4
C8-C9-C10: 119.6
C9-C10-C11: 120.0
C10-C11-C6: 121.0

O=C(Nc1nnc[nH]1)[C@@H](NOC(F)(F)F)[C@@H]1C[C@@]1(O)B(O)O

bond: length (Å)
O1=C2: 1.230
C2-N3: 1.352
N3-C4: 1.388
C4:N5: 1.303
N5:N6: 1.385
N6:C7: 1.304
C7:N8: 1.366
C2-C9: 1.528
C9-N10: 1.458
N10-O11: 1.442
O11-C12: 1.366
C12-F13: 1.322
C12-F14: 1.325
C12-F15: 1.319
C9-C16: 1.505
C16-C17: 1.493
C17-C18: 1.510
C18-O19: 1.414
C18-B20: 1.561
B20-O21: 1.358
B20-O22: 1.361
N8:C4: 1.353
C18-C16: 1.518

angle: value (degrees)
O1-C2-N3: 122.6
O1-C2-C9: 119.4
N3-C2-C9: 118.0
C2-N3-C4: 124.3
N3-C4-N5: 123.4
N3-C4-N8: 124.5
N5-C4-N8: 112.0
C4-N5-N6: 106.2
N5-N6-C7: 107.3
N6-C7-N8: 110.8
C7-N8-C4: 103.7
C2-C9-N10: 117.8
C2-C9-C16: 108.9
N10-C9-C16: 112.1

O=C(Nc1nnc[nH]1)[C@@H](NOC(F)(F)F)[C@@H]1C[C@]1(O)B(O)O

bond: length (Å)
O1=C2: 1.223
C2-N3: 1.357
N3-C4: 1.386
C4:N5: 1.304
N5:N6: 1.386
N6:C7: 1.304
C7:N8: 1.365
C2-C9: 1.532
C9-N10: 1.457
N10-O11: 1.449
O11-C12: 1.356
C12-F13: 1.322
C12-F14: 1.329
C12-F15: 1.328
C9-C16: 1.498
C16-C17: 1.493
C17-C18: 1.519
C18-O19: 1.411
C18-B20: 1.560
B20-O21: 1.363
B20-O22: 1.364
N8:C4: 1.353
C18-C16: 1.511

angle: value (degrees)
O1-C2-N3: 123.2
O1-C2-C9: 120.0
N3-C2-C9: 116.8
C2-N3-C4: 123.9
N3-C4-N5: 124.0
N3-C4-N8: 124.0
N5-C4-N8: 111.9
C4-N5-N6: 106.2
N5-N6-C7: 107.3
N6-C7-N8: 110.8
C7-N8-C4: 103.7
C2-C9-N10: 110.1
C2-C9-C16: 114.4
N10-C9-C16: 112.0

O=C(Nc1nnc[nH]1)[C@@H](NOC(F)(F)F)[C@H]1C[C@]1(O)B(O)O

bond: length (Å)
O1=C2: 1.223
C2-N3: 1.355
N3-C4: 1.384
C4:N5: 1.304
N5:N6: 1.387
N6:C7: 1.304
C7:N8: 1.365
C2-C9: 1.521
C9-N10: 1.462
N10-O11: 1.439
O11-C12: 1.356
C12-F13: 1.323
C12-F14: 1.325
C12-F15: 1.330
C9-C16: 1.525
C16-C17: 1.499
C17-C18: 1.505
C18-O19: 1.417
C18-B20: 1.553
B20-O21: 1.360
B20-O22: 1.366
N8:C4: 1.354
C18-C16: 1.522

angle: value (degrees)
O1-C2-N3: 123.8
O1-C2-C9: 121.5
N3-C2-C9: 114.7
C2-N3-C4: 123.9
N3-C4-N5: 124.2
N3-C4-N8: 124.0
N5-C4-N8: 111.9
C4-N5-N6: 106.2
N5-N6-C7: 107.3
N6-C7-N8: 110.8
C7-N8-C4: 103.8
C2-C9-N10: 104.3
C2-C9-C16: 112.3
N10-C9-C16: 114.1